# Enthalpies of isomers (calculated, gas phase, 298.15 K)

## C5H4F3N (±0.008 eV)

isomer	ΔH relative to the lowest isomer listed (eV)
C#C[C@@H]1N[C@@H]1C(F)(F)F	0.090
C#C[C@@H]1N[C@H]1C(F)(F)F	0.000

## C11H8FNO2 (±0.03 eV)

isomer	ΔH relative to the lowest isomer listed (eV)
N#C/C=C/C(=O)OCc1ccc(F)cc1	1.313
N#CC(=O)CCC(=O)c1ccc(F)cc1	1.267
CC(=O)Oc1ccc2ccc(F)cc2n1	0.081
COC(=O)c1ccc2ccc(F)nc2c1	0.000

## C9H13NO2S (±0.01 eV)

isomer	ΔH relative to the lowest isomer listed (eV)
CC(=O)N/C=C/C=C\C=C/[S@@](C)=O	0.155
CC(=O)N/C=C/C=C/C=C\[S@@](C)=O	0.077
CC(=O)N\C=C/C=C/C=C\[S@@](C)=O	0.029
CC(=O)N\C=C/C=C/C=C/[S@@](C)=O	0.000

## C15H27N3O2 (±0.013 eV)

isomer	ΔH relative to the lowest isomer listed (eV)
CC(C)[C@@]1(O[C@@H](C)c2nnc[nH]2)CCCC[C@H]1CCO	0.161
CC(C)[C@@]1(O[C@@H](C)c2nnc[nH]2)CCCC[C@@H]1CCO	0.109
CC(C)[C@@]1(O[C@H](C)c2nnc[nH]2)CCCC[C@H]1CCO	0.046
CC(C)[C@@]1(O[C@H](C)c2nnc[nH]2)CCCC[C@@H]1CCO	0.000